Deprotonation enthalpies, computed (gas phase, 298.15 K, from a machine-learned potential, ±1.9 kJ/mol)

**O=[N+]([O-])c1ccc(S)s1**

ion formed	atom	deprotonation enthalpy (kJ/mol)
O=[N+]([O-])c1ccc([S-])s1	S	1320.4

**OCc1ccc(S)s1**

ion formed	atom	deprotonation enthalpy (kJ/mol)
OCc1ccc([S-])s1	S	1387.3
[O-]Cc1ccc(S)s1	O	1518.9

**Sc1ccc(S)s1**

ion formed	atom	deprotonation enthalpy (kJ/mol)
[S-]c1ccc(S)s1	S	1380.7